Interaction energies, calculated (isolated molecules, molecules kept rigid in the shapes that they have in contact, zero with the same shapes far apart, machine-learned potential, ±0.004 eV):

ammonia, N and methane, C, N···C:

distance (Å): energy (eV)
3.16: -0.004
3.36: -0.027
3.56: -0.031
3.76: -0.029
3.96: -0.024
4.26: -0.017
4.56: -0.012
5.06: -0.006
5.56: -0.003
6.56: -0.001
7.56: -0.001
9.56: 0.000

C[C@@H](Cl)C=O and ethylene, C=C, C···C:

3.16: -0.058
3.36: -0.106
3.56: -0.118
3.76: -0.111
3.96: -0.098
4.26: -0.076
4.56: -0.057
5.06: -0.035
5.56: -0.021
6.56: -0.009
7.56: -0.005
9.56: -0.001